Bond lengths and angles, calculated (isolated molecules, atoms numbered as in the SMILES, hydrogens last)

**CP(C)(=O)CC(=O)CCc1ccccc1**

bond	length (Å)
C1-P2	1.800
P2-C3	1.795
P2=O4	1.478
P2-C5	1.827
C5-C6	1.510
C6=O7	1.212
C6-C8	1.512
C8-C9	1.526
C9-C10	1.508
C10:C11	1.396
C11:C12	1.390
C12:C13	1.391
C13:C14	1.391
C14:C15	1.392
C15:C10	1.394

angle	value (degrees)
C1-P2-C3	105.6
C1-P2-O4	114.0
C1-P2-C5	103.7
C3-P2-O4	114.8
C3-P2-C5	104.9
O4-P2-C5	112.8
P2-C5-C6	110.9
C5-C6-O7	120.7
C5-C6-C8	116.6
O7-C6-C8	122.6
C6-C8-C9	112.3
C8-C9-C10	111.7
C9-C10-C11	120.4
C9-C10-C15	120.9

**CP(C)(=O)CC(=O)C[N+](=O)[O-]**

bond	length (Å)
C1-P2	1.796
P2-C3	1.795
P2=O4	1.478
P2-C5	1.825
C5-C6	1.507
C6=O7	1.209
C6-C8	1.518
C8-N9	1.493
N9=O10	1.225
N9-O11	1.216

angle	value (degrees)
C1-P2-C3	105.9
C1-P2-O4	114.8
C1-P2-C5	104.7
C3-P2-O4	114.5
C3-P2-C5	104.9
O4-P2-C5	111.2
P2-C5-C6	107.9
C5-C6-O7	122.0
C5-C6-C8	117.3
O7-C6-C8	120.4
C6-C8-N9	111.5
C8-N9-O10	117.4
C8-N9-O11	117.0
O10-N9-O11	125.6

**CP(C)CC(=O)CBr**

bond	length (Å)
C1-P2	1.833
P2-C3	1.834
P2-C4	1.862
C4-C5	1.500
C5=O6	1.212
C5-C7	1.513
C7-Br8	1.944

angle	value (degrees)
C1-P2-C3	99.8
C1-P2-C4	98.9
C3-P2-C4	98.1
P2-C4-C5	108.6
C4-C5-O6	122.5
C4-C5-C7	117.2
O6-C5-C7	120.1
C5-C7-Br8	109.3